Conformers (computed, isolated molecules, atoms numbered as in the SMILES, hydrogens last, from a machine-learned potential, ±0.4 kJ/mol)

CO[C@H]1C[C@H]2C[C@](CO)(C(F)F)C[C@@H]2CC[C@@H]1[Si](C)(C)C:

conformer: shape | relative energy (kJ/mol)
1: C1-O2-C3-C4 82°; C6-C7-C8-O9 -179°; C7-C8-O9-H33 173°; C6-C7-C10-F11 64°; C16-C17-Si18-C19 -75° | 0.00
2: C1-O2-C3-C4 82°; C6-C7-C8-O9 171°; C7-C8-O9-H33 51°; C6-C7-C10-F11 -176°; C16-C17-Si18-C19 160° | 2.54
3: C1-O2-C3-C4 78°; C6-C7-C8-O9 -178°; C7-C8-O9-H33 174°; C6-C7-C10-F11 -53°; C16-C17-Si18-C19 -171° | 6.88
4: C1-O2-C3-C4 82°; C6-C7-C8-O9 65°; C7-C8-O9-H33 -72°; C6-C7-C10-F11 -55°; C16-C17-Si18-C19 41° | 7.52
5: C1-O2-C3-C4 78°; C6-C7-C8-O9 -176°; C7-C8-O9-H33 -72°; C6-C7-C10-F11 62°; C16-C17-Si18-C19 -174° | 9.99

CO[C@H]1C[C@H]2C[C@@](CO)(C(F)F)C[C@H]2CC[C@@H]1[Si](C)(C)C:

1: C1-O2-C3-C4 77°; C6-C7-C8-O9 -176°; C7-C8-O9-H33 -172°; C6-C7-C10-F11 -61°; C16-C17-Si18-C19 -84° | 0.00
2: C1-O2-C3-C4 78°; C6-C7-C8-O9 -175°; C7-C8-O9-H33 -176°; C6-C7-C10-F11 -58°; C16-C17-Si18-C19 -83° | 2.13
3: C1-O2-C3-C4 78°; C6-C7-C8-O9 -164°; C7-C8-O9-H33 -61°; C6-C7-C10-F11 -177°; C16-C17-Si18-C19 153° | 2.47
4: C1-O2-C3-C4 78°; C6-C7-C8-O9 67°; C7-C8-O9-H33 -73°; C6-C7-C10-F11 60°; C16-C17-Si18-C19 154° | 4.61
5: C1-O2-C3-C4 80°; C6-C7-C8-O9 59°; C7-C8-O9-H33 176°; C6-C7-C10-F11 58°; C16-C17-Si18-C19 -50° | 11.71

CO[C@H]1C[C@H]2C[C@@H](N(C)c3nnncc3NC(C)=O)[C@@H]2C1:

1: C1-O2-C3-C4 162°; C6-C7-N8-C9 168°; C7-N8-C10-N11 -21°; C14-C15-N16-C17 -6°; C15-N16-C17-C18 178° | 0.00
2: C1-O2-C3-C4 162°; C6-C7-N8-C9 30°; C7-N8-C10-N11 121°; C14-C15-N16-C17 -5°; C15-N16-C17-C18 171° | 2.80
3: C1-O2-C3-C4 69°; C6-C7-N8-C9 170°; C7-N8-C10-N11 100°; C14-C15-N16-C17 -10°; C15-N16-C17-C18 -179° | 3.19
4: C1-O2-C3-C4 71°; C6-C7-N8-C9 175°; C7-N8-C10-N11 -65°; C14-C15-N16-C17 0°; C15-N16-C17-C18 -178° | 4.40

CO[C@H]1C[C@H]2C[C@](N)(OC(=O)[C@@H]3CCC[C@@H]3C)C[C@@H]21:

1: C1-O2-C3-C4 74°; C6-C7-N8-H29 -176°; C6-C7-O9-C10 -179°; C7-O9-C10-O11 1°; O9-C10-C12-C13 -167°; hydrogen bond N8-H···O11 2.27 Å | 0.00
2: C1-O2-C3-C4 72°; C6-C7-N8-H29 178°; C6-C7-O9-C10 67°; C7-O9-C10-O11 1°; O9-C10-C12-C13 -175°; hydrogen bond N8-H···O11 2.26 Å | 1.30
3: C1-O2-C3-C4 -173°; C6-C7-N8-H29 -175°; C6-C7-O9-C10 -178°; C7-O9-C10-O11 -1°; O9-C10-C12-C13 -5°; hydrogen bond N8-H···O11 2.24 Å | 2.05
4: C1-O2-C3-C4 -172°; C6-C7-N8-H29 -176°; C6-C7-O9-C10 -58°; C7-O9-C10-O11 2°; O9-C10-C12-C13 -169° | 4.17
5: C1-O2-C3-C4 71°; C6-C7-N8-H29 -56°; C6-C7-O9-C10 -59°; C7-O9-C10-O11 3°; O9-C10-C12-C13 -152° | 4.79

CO[C@H]1C[C@@H]2C[C@](N)(OC(=O)[C@@H]3CCC[C@H]3C)C[C@@H]21:

1: C1-O2-C3-C4 -178°; C6-C7-N8-H29 -177°; C6-C7-O9-C10 -178°; C7-O9-C10-O11 -2°; O9-C10-C12-C13 -119°; hydrogen bond N8-H···O11 2.25 Å | 0.00
2: C1-O2-C3-C4 -178°; C6-C7-N8-H29 175°; C6-C7-O9-C10 70°; C7-O9-C10-O11 -2°; O9-C10-C12-C13 62°; hydrogen bond N8-H···O11 2.22 Å | 2.18
3: C1-O2-C3-C4 -176°; C6-C7-N8-H29 178°; C6-C7-O9-C10 -180°; C7-O9-C10-O11 4°; O9-C10-C12-C13 -171°; hydrogen bond N8-H···O11 2.29 Å | 2.89
4: C1-O2-C3-C4 -177°; C6-C7-N8-H29 180°; C6-C7-O9-C10 180°; C7-O9-C10-O11 3°; O9-C10-C12-C13 -167°; hydrogen bond N8-H···O11 2.27 Å | 7.79
5: C1-O2-C3-C4 73°; C6-C7-N8-H29 173°; C6-C7-O9-C10 66°; C7-O9-C10-O11 -2°; O9-C10-C12-C13 -91°; hydrogen bond N8-H···O11 2.26 Å | 8.62

CO[C@H]1C[C@H]2C[C@@H](S(N)(=O)=O)CC[C@@]21NC(=O)Nc1cc[nH]c1F:

1: C1-O2-C3-C4 173°; C6-C7-S8-N9 -172°; C7-S8-N9-H35 -115°; C13-C14-N15-C16 -60°; C14-N15-C16-O17 6°; C4 on C5 equatorial; S8 on C7 equatorial; N15 on C14 axial; C3 on C14 equatorial | 0.00
2: C1-O2-C3-C4 168°; C6-C7-S8-N9 -174°; C7-S8-N9-H35 121°; C13-C14-N15-C16 -70°; C14-N15-C16-O17 19°; C4 on C5 equatorial; S8 on C7 equatorial; N15 on C14 axial; C3 on C14 equatorial | 2.33
3: C1-O2-C3-C4 170°; C6-C7-S8-N9 66°; C7-S8-N9-H35 -122°; C13-C14-N15-C16 -66°; C14-N15-C16-O17 13°; C4 on C5 equatorial; S8 on C7 equatorial; N15 on C14 axial; C3 on C14 equatorial | 3.80
4: C1-O2-C3-C4 167°; C6-C7-S8-N9 65°; C7-S8-N9-H35 -123°; C13-C14-N15-C16 -68°; C14-N15-C16-O17 16°; C4 on C5 equatorial; S8 on C7 equatorial; N15 on C14 axial; C3 on C14 equatorial | 19.41
5: C1-O2-C3-C4 167°; C6-C7-S8-N9 -60°; C7-S8-N9-H35 -117°; C13-C14-N15-C16 -68°; C14-N15-C16-O17 15°; C4 on C5 equatorial; S8 on C7 equatorial; N15 on C14 axial; C3 on C14 equatorial | 19.84